Computed tautomers (gas phase, 298.15 K, ±0.02 eV):

{"tautomer_a": "CC#CCN=C(O)C(N)[SiH3]", "tautomer_b": "CC#CCNC(=O)C(N)[SiH3]", "delta_h_a_to_b_ev": -0.583, "delta_g_a_to_b_ev": -0.593}
{"tautomer_a": "CC#CCNC(O)=C(N)[SiH3]", "tautomer_b": "CC#CCNC(=O)C(N)[SiH3]", "delta_h_a_to_b_ev": -0.744, "delta_g_a_to_b_ev": -0.768}
{"tautomer_a": "CC#CCNC(O)C(=N)[SiH3]", "tautomer_b": "CC#CCNC(=O)C(N)[SiH3]", "delta_h_a_to_b_ev": -0.937, "delta_g_a_to_b_ev": -0.960}